Computed bond strengths (isolated molecules, 298.15 K, ±2 kJ/mol)

CN(C)C1C=CC=CC=C1:

bond	radicals formed	bond dissociation enthalpy (kJ/mol)
C-N	C[N]C + [CH]1C=CC=CC=C1	226.3
C-H	CN(C)[C]1C=CC=CC=C1 + hydrogen atom, [H]	297.8
C-N	methyl radical, [CH3] + C[N]C1C=CC=CC=C1	330.1
C-H	[CH2]N(C)C1C=CC=CC=C1 + hydrogen atom, [H]	390.7
C-H	CN(C)C1C=[C]C=CC=C1 + hydrogen atom, [H]	448.8
C-H	CN(C)C1C=C[C]=CC=C1 + hydrogen atom, [H]	453.1
C-H	CN(C)C1[C]=CC=CC=C1 + hydrogen atom, [H]	461.2

CC(=O)Nc1ccncc1C#N:

bond	radicals formed	bond dissociation enthalpy (kJ/mol)
C-N	acetyl radical, C[C]=O + N#Cc1cnccc1[NH]	371.6
C-C	methyl radical, [CH3] + N#Cc1cnccc1N[C]=O	377.1
C-H	[CH2]C(=O)Nc1ccncc1C#N + hydrogen atom, [H]	410.1
N-H	CC(=O)[N]c1ccncc1C#N + hydrogen atom, [H]	437.4
C-H	CC(=O)Nc1c[c]ncc1C#N + hydrogen atom, [H]	453.1
C-H	CC(=O)Nc1ccn[c]c1C#N + hydrogen atom, [H]	453.5
C-H	CC(=O)Nc1[c]cncc1C#N + hydrogen atom, [H]	478.1
C-N	CC([NH])=O + N#Cc1[c]ccnc1	479.1
C-C	CC(=O)Nc1[c]cncc1 + [C]#N	566.2

Fc1ccc2ccccc2c1:

bond	radicals formed	bond dissociation enthalpy (kJ/mol)
C-H	Fc1ccc2cc[c]cc2c1 + hydrogen atom, [H]	472.1
C-H	Fc1ccc2c[c]ccc2c1 + hydrogen atom, [H]	472.9
C-H	Fc1ccc2[c]cccc2c1 + hydrogen atom, [H]	473.4
C-H	Fc1ccc2ccc[c]c2c1 + hydrogen atom, [H]	473.9
C-H	Fc1c[c]c2ccccc2c1 + hydrogen atom, [H]	474.7
C-H	Fc1[c]cc2ccccc2c1 + hydrogen atom, [H]	481.8
C-H	Fc1[c]c2ccccc2cc1 + hydrogen atom, [H]	484.6
C-F	fluorine atom, [F] + [c]1ccc2ccccc2c1	529.6